## Calculated bond dissociation enthalpies (gas phase, 298.15 K, some bonds left out, from a machine-learned potential, ±2 kJ/mol)

### NC1CC2NCOC12

bond	radicals formed	bond dissociation enthalpy (kJ/mol)
C-N	amino radical ([NH2]) + [CH]1CC2NCOC12	364
N-H	[NH]C1CC2NCOC12 + hydrogen atom ([H])	415
C-H	N[C]1CC2NCOC12 + hydrogen atom ([H])	382
C-H	NC1[CH]C2NCOC12 + hydrogen atom ([H])	418
C-H	NC1C[C]2NCOC21 + hydrogen atom ([H])	424
N-H	NC1CC2[N]COC12 + hydrogen atom ([H])	389
C-H	NC1CC2N[CH]OC12 + hydrogen atom ([H])	391
C-H	NC1CC2NCO[C]12 + hydrogen atom ([H])	422

### NC1CCC(Br)CN1

bond	radicals formed	bond dissociation enthalpy (kJ/mol)
C-N	amino radical ([NH2]) + BrC1CC[CH]NC1	349
C-Br	NC1CC[CH]CN1 + bromine atom ([Br])	306
N-H	[NH]C1CCC(Br)CN1 + hydrogen atom ([H])	428
C-H	N[C]1CCC(Br)CN1 + hydrogen atom ([H])	381
C-H	NC1[CH]CC(Br)CN1 + hydrogen atom ([H])	420
C-H	NC1C[CH]C(Br)CN1 + hydrogen atom ([H])	401
C-H	NC1CC[C](Br)CN1 + hydrogen atom ([H])	412
N-H	NC1CCC(Br)C[N]1 + hydrogen atom ([H])	402

### NC1CCC(Cl)(COc2ccnc3nnncc23)CN1

bond	radicals formed	bond dissociation enthalpy (kJ/mol)
C-N	amino radical ([NH2]) + ClC1(COc2ccnc3nnncc23)CC[CH]NC1	354
C-Cl	NC1CC[C](COc2ccnc3nnncc23)CN1 + chlorine atom ([Cl])	362
C-C	NC1CC[C](Cl)CN1 + [CH2]Oc1ccnc2nnncc12	370
C-O	[CH2]C1(Cl)CCC(N)NC1 + [O]c1ccnc2nnncc12	302
C-O	NC1CCC(Cl)(C[O])CN1 + [c]1ccnc2nnncc12	439
N-H	[NH]C1CCC(Cl)(COc2ccnc3nnncc23)CN1 + hydrogen atom ([H])	428
C-H	N[C]1CCC(Cl)(COc2ccnc3nnncc23)CN1 + hydrogen atom ([H])	382
C-H	NC1[CH]CC(Cl)(COc2ccnc3nnncc23)CN1 + hydrogen atom ([H])	421
C-H	NC1C[CH]C(Cl)(COc2ccnc3nnncc23)CN1 + hydrogen atom ([H])	413
C-H	NC1CCC(Cl)([CH]Oc2ccnc3nnncc23)CN1 + hydrogen atom ([H])	407
C-H	NC1CCC(Cl)(COc2[c]cnc3nnncc23)CN1 + hydrogen atom ([H])	479
C-H	NC1CCC(Cl)(COc2c[c]nc3nnncc23)CN1 + hydrogen atom ([H])	446
N-H	NC1CCC(Cl)(COc2ccnc3nnncc23)C[N]1 + hydrogen atom ([H])	411

### NC1CCC(Cl)C(F)C1

bond	radicals formed	bond dissociation enthalpy (kJ/mol)
C-N	amino radical ([NH2]) + FC1C[CH]CCC1Cl	364
C-Cl	NC1CC[CH]C(F)C1 + chlorine atom ([Cl])	356
C-F	NC1C[CH]C(Cl)CC1 + fluorine atom ([F])	471
N-H	[NH]C1CCC(Cl)C(F)C1 + hydrogen atom ([H])	424
C-H	N[C]1CCC(Cl)C(F)C1 + hydrogen atom ([H])	383
C-H	NC1[CH]CC(Cl)C(F)C1 + hydrogen atom ([H])	421
C-H	NC1C[CH]C(Cl)C(F)C1 + hydrogen atom ([H])	411
C-H	NC1CC[C](Cl)C(F)C1 + hydrogen atom ([H])	405
C-H	NC1CCC(Cl)[C](F)C1 + hydrogen atom ([H])	405
C-H	NC1[CH]C(F)C(Cl)CC1 + hydrogen atom ([H])	422

### NC1CCC1CO

bond	radicals formed	bond dissociation enthalpy (kJ/mol)
C-N	amino radical ([NH2]) + OCC1[CH]CC1	378
C-C	NC1[CH]CC1 + [CH2]O	376
C-O	[CH2]C1CCC1N + hydroxyl radical ([OH])	393
N-H	[NH]C1CCC1CO + hydrogen atom ([H])	417
C-H	N[C]1CCC1CO + hydrogen atom ([H])	389
C-H	NC1[CH]CC1CO + hydrogen atom ([H])	421
C-H	NC1C[CH]C1CO + hydrogen atom ([H])	420
C-H	NC1CC[C]1CO + hydrogen atom ([H])	417
C-H	NC1CCC1[CH]O + hydrogen atom ([H])	393
O-H	NC1CCC1C[O] + hydrogen atom ([H])	442

### NC1CCC1S(=O)(=O)NC1CCCCC1

bond	radicals formed	bond dissociation enthalpy (kJ/mol)
C-N	amino radical ([NH2]) + O=S(=O)(NC1CCCCC1)C1[CH]CC1	373
C-S	NC1[CH]CC1 + O=[S](=O)NC1CCCCC1	324
N-S	NC1CCC1[S](=O)=O + [NH]C1CCCCC1	312
C-N	[NH]S(=O)(=O)C1CCC1N + [CH]1CCCCC1	377
N-H	[NH]C1CCC1S(=O)(=O)NC1CCCCC1 + hydrogen atom ([H])	428
C-H	N[C]1CCC1S(=O)(=O)NC1CCCCC1 + hydrogen atom ([H])	388
C-H	NC1[CH]CC1S(=O)(=O)NC1CCCCC1 + hydrogen atom ([H])	424
C-H	NC1C[CH]C1S(=O)(=O)NC1CCCCC1 + hydrogen atom ([H])	425
C-H	NC1CC[C]1S(=O)(=O)NC1CCCCC1 + hydrogen atom ([H])	422
N-H	NC1CCC1S(=O)(=O)[N]C1CCCCC1 + hydrogen atom ([H])	421
C-H	NC1CCC1S(=O)(=O)N[C]1CCCCC1 + hydrogen atom ([H])	396
C-H	NC1CCC1S(=O)(=O)NC1[CH]CCCC1 + hydrogen atom ([H])	419
C-H	NC1CCC1S(=O)(=O)NC1C[CH]CCC1 + hydrogen atom ([H])	415
C-H	NC1CCC1S(=O)(=O)NC1CC[CH]CC1 + hydrogen atom ([H])	416